A distorted molecule: calculated positions (Å) and forces (meV/Å, ±9); atoms in the order of the SMILES, hydrogens last

N[C@H](Br)CCc1ccc(C(F)(F)F)cc1

Energy above the relaxed shape: 253 meV

{"atoms": ["N", "C", "Br", "C", "C", "C", "C", "C", "C", "C", "F", "F", "F", "C", "C", "H", "H", "H", "H", "H", "H", "H", "H", "H", "H", "H"],
 "positions": [[-3.279, -0.998, 1.561], [-1.887, -1.141, 1.225], [-1.314, -3.104, 1.434], [-1.056, -0.345, 2.26], [0.446, -0.378, 1.974], [0.772, 0.069, 0.574], [0.669, 1.416, 0.22], [0.925, 1.834, -1.077], [1.29, 0.898, -2.042], [1.605, 1.361, -3.432], [0.809, 2.367, -3.814], [1.47, 0.382, -4.332], [2.866, 1.808, -3.532], [1.4, -0.444, -1.707], [1.141, -0.853, -0.403], [-3.527, -1.248, 2.507], [-3.854, -1.519, 0.918], [-1.682, -0.941, 0.269], [-1.246, -0.68, 3.282], [-1.421, 0.682, 2.179], [0.826, -1.385, 2.136], [0.942, 0.277, 2.692], [0.387, 2.146, 0.968], [0.841, 2.879, -1.342], [1.681, -1.168, -2.458], [1.215, -1.9, -0.143]],
 "forces": [[697.0, 87.0, -1053.0], [-1502.0, -824.0, 5939.0], [14.0, 183.0, -247.0], [-10.0, -72.0, -999.0], [49.0, 69.0, 97.0], [11.0, 10.0, 35.0], [-9.0, 26.0, 24.0], [16.0, 15.0, -35.0], [-18.0, 21.0, 5.0], [-1.0, -8.0, -22.0], [7.0, -5.0, 6.0], [0.0, 7.0, 14.0], [-2.0, 3.0, 7.0], [8.0, -14.0, -19.0], [-3.0, -7.0, -3.0], [355.0, -66.0, -46.0], [-164.0, -9.0, 30.0], [646.0, 776.0, -3550.0], [-156.0, -180.0, -200.0], [27.0, 24.0, 26.0], [-3.0, -4.0, -3.0], [34.0, 6.0, -5.0], [1.0, -12.0, -4.0], [0.0, -24.0, 7.0], [-1.0, 4.0, -1.0], [2.0, -5.0, -2.0]]}